# Computed conformers (gas phase, atoms numbered as in the SMILES, hydrogens last, ±0.1 kcal/mol)

## CCc1cc(Cc2ccccc2)nc(SC)n1

conformer: shape | relative energy (kcal/mol)
1: C1-C2-C3-C4 113°; C4-C5-C6-C7 -77°; C5-C6-C7-C8 -64°; N13-C14-S15-C16 -179° | 0.00
2: C1-C2-C3-C4 103°; C4-C5-C6-C7 -94°; C5-C6-C7-C8 107°; N13-C14-S15-C16 180° | 0.01
3: C1-C2-C3-C4 -112°; C4-C5-C6-C7 82°; C5-C6-C7-C8 64°; N13-C14-S15-C16 0° | 0.19
4: C1-C2-C3-C4 110°; C4-C5-C6-C7 60°; C5-C6-C7-C8 67°; N13-C14-S15-C16 180° | 0.19
5: C1-C2-C3-C4 110°; C4-C5-C6-C7 60°; C5-C6-C7-C8 66°; N13-C14-S15-C16 -1° | 0.42

## CCc1cc(S)nc(C(N)=O)n1

1: C1-C2-C3-C4 107°; C4-C5-S6-H19 -180°; N7-C8-C9-N10 -178°; C8-C9-N10-H20 -4° | 0.00
2: C1-C2-C3-C4 113°; C4-C5-S6-H19 -180°; N7-C8-C9-N10 1°; C8-C9-N10-H20 -179° | 0.66
3: C1-C2-C3-C4 112°; C4-C5-S6-H19 -1°; N7-C8-C9-N10 -3°; C8-C9-N10-H20 3° | 1.17

## CCc1cc(SC)nc(CN)n1

1: C1-C2-C3-C4 112°; C4-C5-S6-C7 -179°; N8-C9-C10-N11 -161°; C9-C10-N11-H24 65° | 0.00
2: C1-C2-C3-C4 110°; C4-C5-S6-C7 -179°; N8-C9-C10-N11 154°; C9-C10-N11-H24 42° | 0.76
3: C1-C2-C3-C4 -108°; C4-C5-S6-C7 177°; N8-C9-C10-N11 32°; C9-C10-N11-H24 -49° | 0.91
4: C1-C2-C3-C4 109°; C4-C5-S6-C7 179°; N8-C9-C10-N11 31°; C9-C10-N11-H24 -167° | 0.92

## CCc1cc(SC)nc(S(C)(=O)=O)n1

1: C1-C2-C3-C4 110°; C4-C5-S6-C7 -179°; N8-C9-S10-C11 178° | 0.00
2: C1-C2-C3-C4 -115°; C4-C5-S6-C7 -179°; N8-C9-S10-C11 177° | 0.01
3: C1-C2-C3-C4 -114°; C4-C5-S6-C7 180°; N8-C9-S10-C11 -5° | 1.11